## Electron affinities of radicals, computed (isolated molecules, 298.15 K, from a machine-learned potential, ±2 kJ/mol)

| radical | anion | electron affinity (kJ/mol) |
| --- | --- | --- |
| CO[CH]C(=O)OC(C)=O | CO[CH-]C(=O)OC(C)=O | 197 |
| C=CC1([S])CC1 | C=CC1([S-])CC1 | 203 |
| [CH2]C(=O)OC(=O)COC | [CH2-]C(=O)OC(=O)COC | 254 |